Computed conformers (gas phase, atoms numbered as in the SMILES, hydrogens last, from a machine-learned potential, ±0.4 kJ/mol):

CC(C)(C)CC(=N)OCC(F)(F)F:

| conformer | shape | energy above the lowest (kJ/mol) |
| --- | --- | --- |
| 1 | C1-C2-C5-C6 -65°; C2-C5-C6-N7 88°; C5-C6-O8-C9 177°; C6-O8-C9-C10 -176°; O8-C9-C10-F11 -60° | 0.00 |
| 2 | C1-C2-C5-C6 59°; C2-C5-C6-N7 -93°; C5-C6-O8-C9 -176°; C6-O8-C9-C10 100°; O8-C9-C10-F11 -179° | 2.86 |
| 3 | C1-C2-C5-C6 -60°; C2-C5-C6-N7 -90°; C5-C6-O8-C9 178°; C6-O8-C9-C10 -111°; O8-C9-C10-F11 -61° | 5.36 |

N=C(C[C@@H]1CO1)OCBr:

| conformer | shape | energy above the lowest (kJ/mol) |
| --- | --- | --- |
| 1 | N1-C2-C3-C4 67°; C2-C3-C4-C5 17°; N1-C2-O7-C8 -5°; C2-O7-C8-Br9 -84° | 0.00 |
| 2 | N1-C2-C3-C4 -22°; C2-C3-C4-C5 142°; N1-C2-O7-C8 -2°; C2-O7-C8-Br9 -179° | 7.28 |
| 3 | N1-C2-C3-C4 44°; C2-C3-C4-C5 25°; N1-C2-O7-C8 2°; C2-O7-C8-Br9 178°; hydrogen bond N1-H···O6 2.19 Å | 9.75 |
| 4 | N1-C2-C3-C4 -111°; C2-C3-C4-C5 -90°; N1-C2-O7-C8 0°; C2-O7-C8-Br9 180° | 10.76 |
| 5 | N1-C2-C3-C4 2°; C2-C3-C4-C5 -97°; N1-C2-O7-C8 -6°; C2-O7-C8-Br9 77° | 10.91 |

N=C(Cl)CCF:

| conformer | shape | energy above the lowest (kJ/mol) |
| --- | --- | --- |
| 1 | N1-C2-C4-C5 -121°; C2-C4-C5-F6 61° | 0.00 |
| 2 | N1-C2-C4-C5 110°; C2-C4-C5-F6 -179° | 1.59 |
| 3 | N1-C2-C4-C5 113°; C2-C4-C5-F6 -179° | 14.71 |
| 4 | N1-C2-C4-C5 92°; C2-C4-C5-F6 68° | 22.09 |

O=C(O)Cc1cccc(/C=C/c2ccccc2)c1:

| conformer | shape | energy above the lowest (kJ/mol) |
| --- | --- | --- |
| 1 | O1-C2-O3-H19 -2°; O1-C2-C4-C5 95°; C2-C4-C5-C6 94°; C8-C9-C10-C11 -176°; C10-C11-C12-C13 -3° | 0.00 |
| 2 | O1-C2-O3-H19 2°; O1-C2-C4-C5 -97°; C2-C4-C5-C6 -97°; C8-C9-C10-C11 9°; C10-C11-C12-C13 8° | 0.23 |
| 3 | O1-C2-O3-H19 2°; O1-C2-C4-C5 -97°; C2-C4-C5-C6 85°; C8-C9-C10-C11 13°; C10-C11-C12-C13 11° | 0.26 |
| 4 | O1-C2-O3-H19 2°; O1-C2-C4-C5 -98°; C2-C4-C5-C6 72°; C8-C9-C10-C11 170°; C10-C11-C12-C13 -15° | 0.26 |
| 5 | O1-C2-O3-H19 2°; O1-C2-C4-C5 -94°; C2-C4-C5-C6 72°; C8-C9-C10-C11 7°; C10-C11-C12-C13 -171° | 0.27 |

O=C(O)Cc1cccc(/C=C\c2ccccc2)c1:

| conformer | shape | energy above the lowest (kJ/mol) |
| --- | --- | --- |
| 1 | O1-C2-O3-H19 -9°; O1-C2-C4-C5 90°; C2-C4-C5-C6 -119°; C8-C9-C10-C11 138°; C10-C11-C12-C13 137° | 0.00 |
| 2 | O1-C2-O3-H19 0°; O1-C2-C4-C5 0°; C2-C4-C5-C6 96°; C8-C9-C10-C11 -146°; C10-C11-C12-C13 37° | 4.73 |
| 3 | O1-C2-O3-H19 0°; O1-C2-C4-C5 4°; C2-C4-C5-C6 -98°; C8-C9-C10-C11 146°; C10-C11-C12-C13 -38° | 4.74 |
| 4 | O1-C2-O3-H19 2°; O1-C2-C4-C5 -93°; C2-C4-C5-C6 70°; C8-C9-C10-C11 143°; C10-C11-C12-C13 142° | 7.18 |
| 5 | O1-C2-O3-H19 0°; O1-C2-C4-C5 5°; C2-C4-C5-C6 94°; C8-C9-C10-C11 -45°; C10-C11-C12-C13 145° | 9.22 |

c1ccc(CS[C@@]23CCCO[C@H]2CCCN3)cc1:

| conformer | shape | energy above the lowest (kJ/mol) |
| --- | --- | --- |
| 1 | C3-C4-C5-S6 57°; C4-C5-S6-C7 62°; C5-S6-C7-C8 53°; S6 on C7 axial; N16 on C7 equatorial; C13 on C12 equatorial; S6 on C7 axial; C8 on C7 equatorial; O11 on C12 equatorial | 0.00 |
| 2 | C3-C4-C5-S6 127°; C4-C5-S6-C7 -67°; C5-S6-C7-C8 85°; S6 on C7 axial; N16 on C7 equatorial; C13 on C12 equatorial; S6 on C7 axial; C8 on C7 equatorial; O11 on C12 equatorial | 0.03 |
| 3 | C3-C4-C5-S6 87°; C4-C5-S6-C7 -176°; C5-S6-C7-C8 78°; S6 on C7 axial; N16 on C7 equatorial; C13 on C12 equatorial; S6 on C7 axial; C8 on C7 equatorial; O11 on C12 equatorial | 6.02 |
| 4 | C3-C4-C5-S6 124°; C4-C5-S6-C7 -70°; C5-S6-C7-C8 80°; S6 on C7 axial; N16 on C7 equatorial; C13 on C12 equatorial; S6 on C7 axial; C8 on C7 equatorial; O11 on C12 equatorial | 6.82 |
| 5 | C3-C4-C5-S6 -129°; C4-C5-S6-C7 86°; C5-S6-C7-C8 -95°; S6 on C7 axial; N16 on C7 equatorial; C13 on C12 equatorial; S6 on C7 axial; C8 on C7 equatorial; O11 on C12 equatorial | 11.65 |